Enthalpies of isomers (calculated, isolated molecules, 298.15 K)

**C8H9ClS (±0.5 kcal/mol)**

isomer	ΔH relative to the lowest isomer listed (kcal/mol)
SCCc1cccc(Cl)c1	0.0
CSc1ccc(CCl)cc1	2.4
Cl[C@H]1CC[C@@H]1c1cccs1	20.0
ClCc1ccc(C2CC2)s1	25.8
C#CC[C@H](C=C)S/C=C\Cl	73.1

**C6H10BrNO3 (±0.5 kcal/mol)**

isomer	ΔH relative to the lowest isomer listed (kcal/mol)
CC(=O)OCC[C@H](Br)C(N)=O	0.0
CC(=O)OCN(C)C(=O)CBr	12.2
COC(=O)CN(C)C(=O)CBr	17.8

**C9H16S (±0.2 kcal/mol)**

isomer	ΔH relative to the lowest isomer listed (kcal/mol)
C1CSCC[C@H]2CC[C@@H]2C1	0.0
C1CSCC[C@H]2CC[C@H]2C1	2.4

**C9H7ClFN5O2 (±0.3 kcal/mol)**

isomer	ΔH relative to the lowest isomer listed (kcal/mol)
C#C[C@H]1[C@H](/N=N/C(F)=C(\Cl)c2ncon2)[C@@H]1NO	0.0
C#C[C@H]1[C@@H](/N=N/C(F)=C(/Cl)c2ncon2)[C@H]1NO	0.3